## Computed reaction energies (isolated molecules, 298.15 K, from a machine-learned potential, ±0.02 eV)

reaction                                                                             ΔH (eV)  Gibbs energy of reaction (eV)
CC(=O)CC(O)C(=O)O + CN (methylamine) -> CN=C(C)CC(O)C(=O)O + O (water)               -0.168   -0.119
CC(=O)CC(O)C(=O)O -> CC(=O)CC(=O)C(=O)O + [H][H] (hydrogen)                          0.961    0.546
CC(=O)CC(O)C(=O)O + [H][H] (hydrogen) -> CC(O)CC(O)C(=O)O                            -0.588   -0.206
CC(=O)CC(O)C(=O)O + NO (hydroxylamine) -> CC(CC(O)C(=O)O)=NO + O (water)             -0.450   -0.396
S=Cc1cccs1 + O[N+](=O)[O-] (nitric acid) -> O=[N+]([O-])c1csc(C=S)c1 + O (water)     -1.194   -1.141
S=Cc1cccs1 + ClCl (chlorine) -> S=Cc1sccc1Cl + Cl (hydrogen chloride)                -1.193   -1.173
S=Cc1cccs1 + C (methane) -> C=S + Cc1cccs1 (2-methylthiophene)                       0.583    0.498
S=Cc1cccs1 + ClCl (chlorine) -> S=Cc1cc(Cl)cs1 + Cl (hydrogen chloride)              -1.170   -1.154
CSC1CSCS1 + OO (hydrogen peroxide) -> CSC1CS(=O)CS1 + O (water)                      -2.225   -2.166
CSC1CSCS1 + OO (hydrogen peroxide) -> CSC1CSCS1=O + O (water)                        -2.271   -2.214
CSC1CSCS1 + ClCl (chlorine) -> CSC1CSC(Cl)S1 + Cl (hydrogen chloride)                -1.210   -1.174
CSC1CSCS1 + ClCl (chlorine) -> CSC1(Cl)CSCS1 + Cl (hydrogen chloride)                -1.181   -1.146
OCC=S + ClCl (chlorine) -> OC(Cl)C=S + Cl (hydrogen chloride)                        -1.346   -1.321
OCC=S -> O=CC=S + [H][H] (hydrogen)                                                  0.935    0.547
OCC=S + C (methane) -> C=S + CCO (ethanol)                                           0.423    0.357
OCC=S + C (methane) -> CC=S + CO (methanol)                                          0.302    0.204
CCCO (1-propanol) -> CCC=O (propanal) + [H][H] (hydrogen)                            0.692    0.318
CCCO (1-propanol) -> C=CC (propene) + O (water)                                      0.342    -0.128
CCCO (1-propanol) + ClCl (chlorine) -> CCC(O)Cl + Cl (hydrogen chloride)             -1.526   -1.494
CCCO (1-propanol) + C (methane) -> CCC (propane) + CO (methanol)                     0.241    0.181
C=CCNC=CCN + ClCl (chlorine) -> C=CC(Cl)NC=CCN + Cl (hydrogen chloride)              -1.482   -1.448
C=CCNC=CCN + C (methane) -> C=CCNC=CC + CN (methylamine)                             0.236    0.151
C=CCNC=CCN + C (methane) -> C=C (ethylene) + CCNC=CCN                                0.219    0.182
C=CCNC=CCN + C=CC=C (1,3-butadiene) -> C=CCNC1CC=CCC1CN                              -1.488   -0.816
O=C(C=CCF)CCO + ClCl (chlorine) -> O=C(C=CC(F)Cl)CCO + Cl (hydrogen chloride)        -1.258   -1.226
O=C(C=CCF)CCO + Cl (hydrogen chloride) -> O=C(CCO)C(Cl)CCF                           -0.490   -0.011
O=C(C=CCF)CCO + [H][H] (hydrogen) -> OCCC(O)C=CCF                                    -0.516   -0.134
O=C(C=CCF)CCO -> C=CC(=O)C=CCF + O (water)                                           0.470    -0.029
C=C(C)C(=C)C=CCO + BrBr (bromine) -> C=C(C=CCO)C(C)(Br)CBr                           -1.165   -0.620
C=C(C)C(=C)C=CCO + O (water) -> C=C(C=CCO)C(C)(C)O                                   -0.419   0.085
C=C(C)C(=C)C=CCO + Br (hydrogen bromide) -> C=C(C=CCO)C(C)CBr                        -0.618   -0.135
C=C(C)C(=C)C=CCO + ClCl (chlorine) -> C=C(C)C(=C)C=CC(O)Cl + Cl (hydrogen chloride)  -1.438   -1.424